Computed conformers (gas phase, atoms numbered as in the SMILES, hydrogens last, machine-learned potential, ±0.1 kcal/mol)

**C=CO[C@H](/C=C/OC)COC**

conformer: shape | relative energy (kcal/mol)
- 1: C1-C2-O3-C4 8°; C2-O3-C4-C5 -83°; O3-C4-C5-C6 -4°; C5-C6-O7-C8 1°; O3-C4-C9-O10 -177° | 0.00
- 2: C1-C2-O3-C4 0°; C2-O3-C4-C5 -79°; O3-C4-C5-C6 124°; C5-C6-O7-C8 0°; O3-C4-C9-O10 76° | 0.50
- 3: C1-C2-O3-C4 -174°; C2-O3-C4-C5 -67°; O3-C4-C5-C6 119°; C5-C6-O7-C8 0°; O3-C4-C9-O10 72° | 0.63
- 4: C1-C2-O3-C4 1°; C2-O3-C4-C5 -81°; O3-C4-C5-C6 125°; C5-C6-O7-C8 0°; O3-C4-C9-O10 -57° | 0.64
- 5: C1-C2-O3-C4 173°; C2-O3-C4-C5 -79°; O3-C4-C5-C6 -5°; C5-C6-O7-C8 0°; O3-C4-C9-O10 -178° | 0.66

**C=CO[C@H](/C=C\OC)COC**

- 1: C1-C2-O3-C4 0°; C2-O3-C4-C5 -77°; O3-C4-C5-C6 124°; C5-C6-O7-C8 177°; O3-C4-C9-O10 75° | 0.00
- 2: C1-C2-O3-C4 174°; C2-O3-C4-C5 -69°; O3-C4-C5-C6 107°; C5-C6-O7-C8 162°; O3-C4-C9-O10 -176° | 0.93
- 3: C1-C2-O3-C4 -2°; C2-O3-C4-C5 -76°; O3-C4-C5-C6 126°; C5-C6-O7-C8 -167°; O3-C4-C9-O10 70° | 1.54
- 4: C1-C2-O3-C4 -1°; C2-O3-C4-C5 -157°; O3-C4-C5-C6 124°; C5-C6-O7-C8 -164°; O3-C4-C9-O10 73° | 1.75
- 5: C1-C2-O3-C4 -160°; C2-O3-C4-C5 -163°; O3-C4-C5-C6 129°; C5-C6-O7-C8 -165°; O3-C4-C9-O10 66° | 2.31

**C=CO[C@H](/C=C/OC)Cc1ccccc1**

- 1: C1-C2-O3-C4 0°; C2-O3-C4-C5 -76°; O3-C4-C5-C6 133°; C5-C6-O7-C8 0°; O3-C4-C9-C10 -173° | 0.00
- 2: C1-C2-O3-C4 -175°; C2-O3-C4-C5 -65°; O3-C4-C5-C6 120°; C5-C6-O7-C8 1°; O3-C4-C9-C10 71° | 0.54
- 3: C1-C2-O3-C4 -162°; C2-O3-C4-C5 -164°; O3-C4-C5-C6 119°; C5-C6-O7-C8 1°; O3-C4-C9-C10 65° | 1.15
- 4: C1-C2-O3-C4 -164°; C2-O3-C4-C5 -161°; O3-C4-C5-C6 -2°; C5-C6-O7-C8 0°; O3-C4-C9-C10 -179° | 1.82
- 5: C1-C2-O3-C4 0°; C2-O3-C4-C5 -154°; O3-C4-C5-C6 -122°; C5-C6-O7-C8 -1°; O3-C4-C9-C10 -167° | 2.42

**C=CO[C@H](/C=C/OC)OC(F)(F)F**

- 1: C1-C2-O3-C4 -4°; C2-O3-C4-C5 -165°; O3-C4-C5-C6 126°; C5-C6-O7-C8 0°; O3-C4-O9-C10 -158° | 0.00
- 2: C1-C2-O3-C4 -177°; C2-O3-C4-C5 -171°; O3-C4-C5-C6 127°; C5-C6-O7-C8 0°; O3-C4-O9-C10 -138° | 0.08
- 3: C1-C2-O3-C4 -160°; C2-O3-C4-C5 59°; O3-C4-C5-C6 115°; C5-C6-O7-C8 0°; O3-C4-O9-C10 -85° | 0.89
- 4: C1-C2-O3-C4 -167°; C2-O3-C4-C5 -165°; O3-C4-C5-C6 -126°; C5-C6-O7-C8 -1°; O3-C4-O9-C10 -128° | 1.04
- 5: C1-C2-O3-C4 -171°; C2-O3-C4-C5 -168°; O3-C4-C5-C6 1°; C5-C6-O7-C8 2°; O3-C4-O9-C10 78° | 1.31

**C=CO[C@H](/C=C\OC)OC(F)(F)F**

- 1: C1-C2-O3-C4 -4°; C2-O3-C4-C5 -164°; O3-C4-C5-C6 134°; C5-C6-O7-C8 -173°; O3-C4-O9-C10 -157° | 0.00
- 2: C1-C2-O3-C4 -176°; C2-O3-C4-C5 -169°; O3-C4-C5-C6 128°; C5-C6-O7-C8 167°; O3-C4-O9-C10 -140° | 0.03
- 3: C1-C2-O3-C4 -178°; C2-O3-C4-C5 -169°; O3-C4-C5-C6 129°; C5-C6-O7-C8 174°; O3-C4-O9-C10 -140° | 0.04
- 4: C1-C2-O3-C4 -8°; C2-O3-C4-C5 -164°; O3-C4-C5-C6 145°; C5-C6-O7-C8 -175°; O3-C4-O9-C10 81° | 0.74
- 5: C1-C2-O3-C4 -162°; C2-O3-C4-C5 59°; O3-C4-C5-C6 118°; C5-C6-O7-C8 -176°; O3-C4-O9-C10 -82° | 1.01

**C=CO[C@H](/C=C/OC)c1ccc(C#N)cc1**

- 1: C1-C2-O3-C4 -3°; C2-O3-C4-C5 -165°; O3-C4-C5-C6 116°; C5-C6-O7-C8 0°; O3-C4-C9-C10 -154° | 0.00
- 2: C1-C2-O3-C4 -5°; C2-O3-C4-C5 -161°; O3-C4-C5-C6 -122°; C5-C6-O7-C8 -2°; O3-C4-C9-C10 -150° | 0.30
- 3: C1-C2-O3-C4 0°; C2-O3-C4-C5 -79°; O3-C4-C5-C6 126°; C5-C6-O7-C8 0°; O3-C4-C9-C10 17° | 0.79
- 4: C1-C2-O3-C4 -176°; C2-O3-C4-C5 -68°; O3-C4-C5-C6 119°; C5-C6-O7-C8 1°; O3-C4-C9-C10 -171° | 1.19
- 5: C1-C2-O3-C4 -171°; C2-O3-C4-C5 -169°; O3-C4-C5-C6 114°; C5-C6-O7-C8 1°; O3-C4-C9-C10 28° | 1.46